Tautomers (computed, gas phase, 298.15 K, ±0.013 to 0.03 eV)

| tautomer A | tautomer B | ΔH (A to B) (eV) | ΔG (A to B) (eV) | B at equilibrium (%) |
| --- | --- | --- | --- | --- |
| CSC1CC=C(O)C(C(F)(F)F)C1 | CSC1CCC(=O)C(C(F)(F)F)C1 | -0.385 | -0.374 | >99 |
| CSC1CCC(O)=C(C(F)(F)F)C1 | CSC1CCC(=O)C(C(F)(F)F)C1 | -0.297 | -0.285 | >99 |
| C=C(O)c1cc(O)no1 | CC(=O)c1cc(O)no1 | -0.448 | -0.471 | >99 |
| CC(=O)c1cc(=O)[nH]o1 | CC(=O)c1cc(O)no1 | -0.269 | -0.266 | >99 |
| C=C(O)c1cc(=O)[nH]o1 | CC(=O)c1cc(O)no1 | -0.650 | -0.672 | >99 |
| N=c1[nH]c(=O)[nH]cc1CC(=O)O | Nc1nc(=O)[nH]cc1CC(=O)O | -0.010 | -0.025 | 72 |
| N=c1[nH]c(O)ncc1C=C(O)O | Nc1nc(=O)[nH]cc1CC(=O)O | -1.160 | -1.183 | >99 |
| Nc1nc(=O)[nH]cc1C=C(O)O | Nc1nc(=O)[nH]cc1CC(=O)O | -0.924 | -0.941 | >99 |
| Nc1nc(O)ncc1C=C(O)O | Nc1nc(=O)[nH]cc1CC(=O)O | -0.849 | -0.879 | >99 |
| O=[N+]([O-])c1ccc(-c2c[nH]cn2)cc1 | O=[N+]([O-])c1ccc(-c2cnc[nH]2)cc1 | 0.104 | 0.100 | 2 |
| FC1=CCC(=S)S1 | Fc1ccc(S)s1 | -0.335 | -0.341 | >99 |
| C=C(O)N1CCC(S)CC1=O | CC(=O)N1CCC(S)CC1=O | -0.729 | -0.755 | >99 |
| CC(=O)N1CCC(S)C=C1O | CC(=O)N1CCC(S)CC1=O | -0.597 | -0.616 | >99 |
| C=C(O)N1CCC(S)C=C1O | CC(=O)N1CCC(S)CC1=O | -1.713 | -1.742 | >99 |
| C=C(O)CCCC(Br)c1ccco1 | CC(=O)CCCC(Br)c1ccco1 | -0.511 | -0.537 | >99 |
| CC(O)=CCCC(Br)c1ccco1 | CC(=O)CCCC(Br)c1ccco1 | -0.437 | -0.495 | >99 |
| COC=C(N)Cc1ccc(N)cc1 | COCC(=N)Cc1ccc(N)cc1 | -0.047 | -0.028 | 75 |
| COCC(N)=Cc1ccc(N)cc1 | COCC(=N)Cc1ccc(N)cc1 | 0.008 | 0.012 | 38 |
| OC(=Cc1ccccc1)C1CC1 | O=C(Cc1ccccc1)C1CC1 | -0.476 | -0.483 | >99 |
| OC(Cc1ccccc1)=C1CC1 | O=C(Cc1ccccc1)C1CC1 | -0.975 | -0.965 | >99 |
| CSC1=C(O)OC(C(F)(F)F)C1 | CSC1CC(C(F)(F)F)OC1=O | -0.944 | -0.921 | >99 |
| CCC(Cl)=CO | CCC(Cl)C=O | -0.182 | -0.201 | >99 |